## Computed conformers (gas phase, atoms numbered as in the SMILES, hydrogens last, from a machine-learned potential, ±0.004 eV)

### C[C@H]1CNC[C@H](CN)[C@@]1(B(O)O)N(C)C(=O)n1ncnn1

{"conformer": "1", "shape": "C5-C6-C7-N8 68°; C6-C7-N8-H34 -171°; C6-C9-B10-O11 73°; C9-B10-O11-H36 11°; C9-B10-O12-H37 178°; hydrogen bond N4-H···O12 2.23 Å", "energy_above_the_lowest_ev": 0.000}
{"conformer": "2", "shape": "C5-C6-C7-N8 80°; C6-C7-N8-H34 68°; C6-C9-B10-O11 -129°; C9-B10-O11-H36 -179°; C9-B10-O12-H37 178°; C1 on C2 axial; C7 on C6 equatorial; B10 on C9 axial; N13 on C9 equatorial", "energy_above_the_lowest_ev": 0.070}
{"conformer": "3", "shape": "C5-C6-C7-N8 85°; C6-C7-N8-H34 -58°; C6-C9-B10-O11 55°; C9-B10-O11-H36 177°; C9-B10-O12-H37 -178°; C1 on C2 axial; C7 on C6 equatorial; B10 on C9 axial; N13 on C9 equatorial", "energy_above_the_lowest_ev": 0.096}

### C[C@H]1CNC[C@H](Cl)C1

{"conformer": "1", "shape": "C1 on C2 equatorial; Cl7 on C6 axial", "energy_above_the_lowest_ev": 0.000}
{"conformer": "2", "shape": "C1 on C2 equatorial; Cl7 on C6 axial", "energy_above_the_lowest_ev": 0.074}
{"conformer": "3", "shape": "C1 on C2 axial; Cl7 on C6 equatorial", "energy_above_the_lowest_ev": 0.074}
{"conformer": "4", "shape": "differs in other angles", "energy_above_the_lowest_ev": 0.265}
{"conformer": "5", "shape": "differs in other angles", "energy_above_the_lowest_ev": 0.324}

### C[C@H]1CNC[C@](NS(=O)(=O)COc2nnsn2)(S(N)(=O)=O)C1

{"conformer": "1", "shape": "C5-C6-N7-S8 -19°; C6-N7-S8-O9 165°; N7-S8-C11-O12 -111°; S8-C11-O12-C13 75°; C11-O12-C13-N14 5°; C1 on C2 equatorial; N7 on C6 equatorial; S18 on C6 axial; hydrogen bond N19-H···N14 2.17 Å", "energy_above_the_lowest_ev": 0.000}
{"conformer": "2", "shape": "C5-C6-N7-S8 1°; C6-N7-S8-O9 167°; N7-S8-C11-O12 -59°; S8-C11-O12-C13 -84°; C11-O12-C13-N14 -26°; C1 on C2 equatorial; N7 on C6 equatorial; S18 on C6 axial; hydrogen bond N4-H···O21 2.26 Å", "energy_above_the_lowest_ev": 0.045}
{"conformer": "3", "shape": "C5-C6-N7-S8 172°; C6-N7-S8-O9 153°; N7-S8-C11-O12 -59°; S8-C11-O12-C13 -85°; C11-O12-C13-N14 -24°; C1 on C2 equatorial; N7 on C6 equatorial; S18 on C6 axial; hydrogen bond N4-H···O20 2.18 Å; hydrogen bond N19-H···O10 2.13 Å", "energy_above_the_lowest_ev": 0.062}
{"conformer": "4", "shape": "C5-C6-N7-S8 174°; C6-N7-S8-O9 150°; N7-S8-C11-O12 168°; S8-C11-O12-C13 -91°; C11-O12-C13-N14 171°; C1 on C2 equatorial; N7 on C6 equatorial; S18 on C6 axial; hydrogen bond N4-H···O20 2.17 Å; hydrogen bond N19-H···O10 2.12 Å", "energy_above_the_lowest_ev": 0.070}
{"conformer": "5", "shape": "C5-C6-N7-S8 -60°; C6-N7-S8-O9 -95°; N7-S8-C11-O12 59°; S8-C11-O12-C13 91°; C11-O12-C13-N14 -164°; C1 on C2 equatorial; N7 on C6 equatorial; S18 on C6 axial", "energy_above_the_lowest_ev": 0.158}

### C[C@H]1CNC[C@@](NS(=O)(=O)COc2nnsn2)(S(N)(=O)=O)C1

{"conformer": "1", "shape": "C5-C6-N7-S8 -154°; C6-N7-S8-O9 39°; N7-S8-C11-O12 -52°; S8-C11-O12-C13 163°; C11-O12-C13-N14 10°; C1 on C2 equatorial; N7 on C6 axial; S18 on C6 equatorial", "energy_above_the_lowest_ev": 0.000}
{"conformer": "2", "shape": "C5-C6-N7-S8 -169°; C6-N7-S8-O9 -91°; N7-S8-C11-O12 59°; S8-C11-O12-C13 86°; C11-O12-C13-N14 25°; C1 on C2 equatorial; N7 on C6 axial; S18 on C6 equatorial; hydrogen bond N19-H···O9 2.30 Å", "energy_above_the_lowest_ev": 0.049}
{"conformer": "3", "shape": "C5-C6-N7-S8 61°; C6-N7-S8-O9 28°; N7-S8-C11-O12 -52°; S8-C11-O12-C13 -172°; C11-O12-C13-N14 4°; C1 on C2 equatorial; N7 on C6 axial; S18 on C6 equatorial", "energy_above_the_lowest_ev": 0.241}

### C[C@H]1CNC[C@@H](S(=O)(=O)N(C#N)c2[nH]ccc2S(N)(=O)=O)C1

{"conformer": "1", "shape": "C5-C6-S7-O8 178°; C6-S7-N10-C11 -90°; S7-N10-C13-N14 53°; C16-C17-S18-N19 97°; C17-S18-N19-H36 95°; C1 on C2 equatorial; S7 on C6 equatorial; hydrogen bond N14-H···O8 2.22 Å", "energy_above_the_lowest_ev": 0.000}
{"conformer": "2", "shape": "C5-C6-S7-O8 -51°; C6-S7-N10-C11 -86°; S7-N10-C13-N14 66°; C16-C17-S18-N19 98°; C17-S18-N19-H36 95°; C1 on C2 equatorial; S7 on C6 equatorial", "energy_above_the_lowest_ev": 0.006}
{"conformer": "3", "shape": "C5-C6-S7-O8 -164°; C6-S7-N10-C11 85°; S7-N10-C13-N14 -105°; C16-C17-S18-N19 85°; C17-S18-N19-H36 53°; C1 on C2 equatorial; S7 on C6 equatorial; hydrogen bond N19-H···O8 2.11 Å", "energy_above_the_lowest_ev": 0.125}
{"conformer": "4", "shape": "C5-C6-S7-O8 -179°; C6-S7-N10-C11 103°; S7-N10-C13-N14 -73°; C16-C17-S18-N19 -32°; C17-S18-N19-H36 -99°; C1 on C2 equatorial; S7 on C6 equatorial", "energy_above_the_lowest_ev": 0.144}
{"conformer": "5", "shape": "C5-C6-S7-O8 179°; C6-S7-N10-C11 -85°; S7-N10-C13-N14 -77°; C16-C17-S18-N19 -96°; C17-S18-N19-H36 130°; C1 on C2 equatorial; S7 on C6 equatorial", "energy_above_the_lowest_ev": 0.348}

### C[C@H]1CNC[C@H]1[C@](O)(c1ccno1)[Si](C)(C)C

{"conformer": "1", "shape": "C5-C6-C7-O8 56°; C6-C7-O8-H28 58°; C6-C7-C9-C10 124°; C6-C7-Si14-C15 -80°", "energy_above_the_lowest_ev": 0.000}
{"conformer": "2", "shape": "C5-C6-C7-O8 60°; C6-C7-O8-H28 -137°; C6-C7-C9-C10 -41°; C6-C7-Si14-C15 164°", "energy_above_the_lowest_ev": 0.029}
{"conformer": "3", "shape": "C5-C6-C7-O8 -174°; C6-C7-O8-H28 -54°; C6-C7-C9-C10 137°; C6-C7-Si14-C15 -164°", "energy_above_the_lowest_ev": 0.045}
{"conformer": "4", "shape": "C5-C6-C7-O8 -180°; C6-C7-O8-H28 -170°; C6-C7-C9-C10 -28°; C6-C7-Si14-C15 79°", "energy_above_the_lowest_ev": 0.062}